**Isomers of C10H12N2O2, calculated (isolated molecules, 298.15 K, ±1 kJ/mol)**

isomer	relative enthalpy (kJ/mol)
c1ncc2c(n1)C[C@@H]1CCOC[C@H]1O2	0
c1ncc2c(n1)C[C@@H]1CCOC[C@@H]1O2	4